Geometry (computed, gas phase, Å, at the energy minimum)

O[C@H]1CC[C@H]2CCCC[C@@H]2C1, C10H18O

29
O[C@H]1CC[C@H]2CCCC[C@@H]2C1 C10H18O
O 1.364 2.721 -0.037
C 2.015 1.488 0.270
C 1.634 0.991 1.659
C 0.154 0.636 1.745
C -0.237 -0.383 0.682
C -1.714 -0.752 0.763
C -2.102 -1.767 -0.305
C -1.748 -1.256 -1.698
C -0.272 -0.881 -1.783
C 0.114 0.137 -0.714
C 1.594 0.496 -0.800
H 1.615 3.364 0.629
H 3.100 1.631 0.220
H 1.897 1.748 2.404
H 2.239 0.107 1.884
H -0.445 1.539 1.603
H -0.081 0.248 2.739
H 0.352 -1.297 0.849
H -2.308 0.159 0.630
H -1.945 -1.136 1.760
H -1.566 -2.704 -0.121
H -3.167 -1.995 -0.243
H -2.355 -0.373 -1.920
H -1.991 -2.006 -2.451
H 0.338 -1.781 -1.649
H -0.035 -0.484 -2.773
H -0.468 1.051 -0.881
H 1.825 0.914 -1.781
H 2.191 -0.414 -0.682

Rotational constants (GHz): 2.061, 0.794, 0.656

O[C@H]1CC[C@@H]2CCCC[C@H]2C1, C10H18O

29
O[C@H]1CC[C@@H]2CCCC[C@H]2C1 C10H18O
O 0.037 -3.386 1.690
C -0.314 -2.047 1.361
C 0.577 -1.137 2.181
C 0.300 0.327 1.858
C 0.460 0.618 0.370
C 0.179 2.079 0.038
C 0.341 2.360 -1.452
C -0.548 1.438 -2.279
C -0.274 -0.025 -1.949
C -0.434 -0.307 -0.459
C -0.149 -1.767 -0.124
H -0.500 -3.975 1.157
H -1.359 -1.861 1.642
H 1.616 -1.382 1.946
H 0.426 -1.343 3.240
H 0.966 0.971 2.436
H -0.722 0.584 2.158
H 1.501 0.399 0.091
H 0.840 2.724 0.622
H -0.846 2.318 0.343
H 1.385 2.200 -1.734
H 0.110 3.404 -1.668
H -1.597 1.664 -2.064
H -0.397 1.619 -3.344
H 0.750 -0.278 -2.245
H -0.938 -0.677 -2.523
H -1.475 -0.086 -0.183
H 0.878 -2.016 -0.407
H -0.811 -2.419 -0.702

Rotational constants (GHz): 2.267, 0.718, 0.576